Calculated geometry and vibrations of C[C@@H]1CSCC[C@H]1[C@H](N)Nc1nc(C(=O)O)no1, C10H16N4O3S (isolated molecules, Å, at the energy minimum)

34
C[C@@H]1CSCC[C@H]1[C@H](N)Nc1nc(C(=O)O)no1 C10H16N4O3S
C 2.4129 0.3855 -1.8673
H -4.2188 3.5596 0.7433
C -4.4948 2.7539 -0.9476
C -3.4823 1.7512 -0.4886
S 3.9199 0.1290 -0.9104
H 1.6741 -1.6221 -1.6985
H 2.4438 -0.7524 3.0639
O -5.0230 2.7100 -2.0163
H 2.0660 1.4104 -1.7187
C 3.1667 0.2356 0.7227
C 0.8808 -0.4833 -0.0429
H -0.8160 -3.3269 0.3874
N -2.9335 1.8940 0.6870
N -1.4981 -0.9817 -0.5822
N -0.1038 -2.7431 -0.0301
O -2.0525 0.8012 0.7605
H -1.5320 -1.3768 -1.5074
C 1.3225 -0.6088 -1.5020
H -0.6707 -1.1548 1.2797
H 3.9715 0.0470 1.4332
O -4.7544 3.7147 -0.0469
H 2.6992 0.2793 -2.9124
H 0.9065 -1.5013 2.6673
N -3.0684 0.6828 -1.2207
H 2.4389 -1.7557 0.7405
H 1.0703 0.2544 2.6044
C -2.2038 0.1411 -0.4035
H 0.4654 -0.4283 -2.1557
H 2.8072 1.2543 0.8919
H 0.7899 -3.0286 0.3440
C 1.5811 -0.6885 2.4013
C -0.3565 -1.3450 0.2517
C 2.0290 -0.7601 0.9428
H 0.5629 0.5532 0.1300

Frequencies (harmonic, cm-1): 19, 34, 38, 70, 85, 116, 130, 160, 173, 209, 231, 241, 246, 284, 290, 326, 336, 356, 394, 398, 420, 463, 499, 511, 543, 581, 609, 632, 656, 698, 738, 758, 776, 793, 806, 811, 826, 868, 885, 942, 948, 972, 988, 1000, 1017, 1035, 1069, 1085, 1099, 1109, 1144, 1155, 1191, 1204, 1212, 1249, 1265, 1275, 1315, 1330, 1338, 1341, 1348, 1356, 1384, 1391, 1401, 1416, 1423, 1467, 1470, 1475, 1481, 1487, 1504, 1517, 1549, 1657, 1687, 1864, 2995, 3013, 3028, 3032, 3033, 3038, 3051, 3092, 3097, 3108, 3110, 3114, 3521, 3611, 3625, 3731
Zero-point energy: 726 kJ/mol
Entropy at 298.15 K (vibrations below 60 cm^-1 counted as 60): 561.3 J/(mol K)
Rotational constants (GHz): 0.717, 0.170, 0.163